# Reaction enthalpies from bond strengths, calculated (isolated molecules, 298.15 K, bond dissociation enthalpies in kJ/mol, machine-learned potential, ±2 kJ/mol)

Fc1ccnc(Cl)n1 + O -> Oc1nccc(F)n1 + Cl: ΔH -42 kJ/mol
  broken: C-Cl in Fc1ccnc(Cl)n1 391, O-H in O 496
  formed: C-O in Oc1nccc(F)n1 498, Cl-H in Cl 431